## Enthalpies of isomers (computed, gas phase, 298.15 K)

### C10H14N2S (±1 kJ/mol)

| isomer | enthalpy above the lowest of these (kJ/mol) |
| --- | --- |
| c1[nH]nc2c1CS[C@H]1CCCC[C@@H]21 | 3 |
| c1[nH]nc2c1CS[C@H]1CCCC[C@H]21 | 0 |

### C11H21N5O3S (±1.3 kJ/mol)

| isomer | enthalpy above the lowest of these (kJ/mol) |
| --- | --- |
| CO[C@H]1CNC[C@](C)(CCS(=O)(=O)Nc2nnc[nH]2)C1 | 0 |
| CO[C@H]1CNC[C@@](C)(CCS(=O)(=O)Nc2nnc[nH]2)C1 | 3 |

### C17H16O (±1.2 kJ/mol)

| isomer | enthalpy above the lowest of these (kJ/mol) |
| --- | --- |
| Cc1ccc([C@@H]2C=C[C@@H](c3ccco3)C=C2)cc1 | 2 |
| Cc1ccc([C@@H]2C=C[C@H](c3ccco3)C=C2)cc1 | 0 |

### C7H15NO2S (±0.9 kJ/mol)

| isomer | enthalpy above the lowest of these (kJ/mol) |
| --- | --- |
| C[S@](=O)[C@](N)(O)CC1CCC1 | 4 |
| C[S@](=O)[C@@](N)(O)CC1CCC1 | 0 |

### C12H20F2N5O4P (±1.4 kJ/mol)

| isomer | enthalpy above the lowest of these (kJ/mol) |
| --- | --- |
| COC(=O)COc1nnc(C(F)F)c([P@](C)CN[C@H](O)N(C)C)n1 | 3 |
| COC(=O)COc1nnc(C(F)F)c([P@](C)CN[C@@H](O)N(C)C)n1 | 0 |

### C17H29N3O (±1.3 kJ/mol)

| isomer | enthalpy above the lowest of these (kJ/mol) |
| --- | --- |
| C=C(CCC[C@H]1CC[C@@H](C(C)(C)C)N1)c1cc(CN)no1 | 3 |
| C=C(CCC[C@H]1CC[C@H](C(C)(C)C)N1)c1cc(CN)no1 | 0 |

### C5H7F2NO2 (±1.9 kJ/mol)

| isomer | enthalpy above the lowest of these (kJ/mol) |
| --- | --- |
| C/C=N/OC(=O)CC(F)F | 128 |
| O=C(O)N(C(F)F)C1CC1 | 8 |
| NC(=O)/C=C\[C@H](O)C(F)F | 0 |
| COC(=O)[C@H]1N[C@@H]1C(F)F | 80 |

### C11H12O3S (±3 kJ/mol)

| isomer | enthalpy above the lowest of these (kJ/mol) |
| --- | --- |
| C=C[C@H](CC(=O)O)S/C=C/c1ccco1 | 130 |
| COc1ccc(CSC(=O)CC=O)cc1 | 83 |
| CS/C(O)=C/C(=O)COc1ccccc1 | 72 |
| COC(=O)c1cccc(C(=O)CSC)c1 | 0 |
| COc1ccc(COC(=S)CC=O)cc1 | 138 |
| O=C(O)COC(=S)CCc1ccccc1 | 6 |
| CS/C=C/C(=O)OCOc1ccccc1 | 83 |
| C=Cc1cccc(S(C)(=O)=O)c1C(C)=O | 101 |
| C=C[C@H](S)OC(=O)COc1ccccc1 | 110 |
| COc1ccc(COC(=O)/C=C\S)cc1 | 82 |
| C=C[C@H](OC(=O)CC(C)=O)c1cccs1 | 75 |
| COc1ccc(CC(=O)/C=C(\O)S)cc1 | 66 |